## Computed enthalpies of isomers (gas phase, 298.15 K)

### C12H22BF2NO6 (±0.3 kcal/mol)

| isomer | ΔH relative to the lowest isomer listed (kcal/mol) |
| --- | --- |
| CN[C@H]1[C@H](B(O)OC(=O)OC)[C@H](OC)[C@](C)(C(F)F)C[C@@H]1O | 0.2 |
| CN[C@H]1[C@H](B(O)OC(=O)OC)[C@@H](OC)[C@@](C)(C(F)F)C[C@H]1O | 4.3 |
| CN[C@H]1[C@@H](B(O)OC(=O)OC)[C@H](OC)[C@](C)(C(F)F)C[C@@H]1O | 3.4 |
| CN[C@H]1[C@@H](B(O)OC(=O)OC)[C@@H](OC)[C@](C)(C(F)F)C[C@@H]1O | 0.0 |

### C6H7NO2S (±0.2 kcal/mol)

| isomer | ΔH relative to the lowest isomer listed (kcal/mol) |
| --- | --- |
| CS[C@H](O)/C=C\C(=O)C#N | 4.6 |
| CS[C@H](O)/C=C/C(=O)C#N | 0.0 |

### C6H2F3N5O (±0.7 kcal/mol)

| isomer | ΔH relative to the lowest isomer listed (kcal/mol) |
| --- | --- |
| FC(F)(F)Oc1ncc2nnncc2n1 | 0.0 |
| FC(F)(F)Oc1cnc2cnnnc2n1 | 4.0 |

### C11H14N4O2 (±0.7 kcal/mol)

| isomer | ΔH relative to the lowest isomer listed (kcal/mol) |
| --- | --- |
| C=Cc1ccc(/C(=N/OC(=C)O)NNC)cn1 | 90.9 |
| COc1c[nH]nc1N(C)[C@H](O)c1ccccn1 | 40.7 |
| CC(C)C[C@H](CC=O)c1nncc2nonc12 | 93.0 |
| CC(=O)N[C@H]1CC[C@H]1C(=O)Nc1cnccn1 | 0.0 |
| O=C(NC1CCCC1)c1cc(/C=N/O)ncn1 | 28.8 |
| O=C(N[C@H]1C[C@H]2CCO[C@H]2N1)c1cccnn1 | 21.2 |